## Reaction enthalpies from bond strengths (calculated, gas phase, 298.15 K, bond dissociation enthalpies in kJ/mol, from a machine-learned potential, ±2 kJ/mol)

COC(N)C(=O)OCS + [H][H] -> COC(=O)C(N)OC + S; broken C-S in COC(N)C(=O)OCS 313.6, H-H in [H][H] 435.4; formed C-H in COC(=O)C(N)OC 417.3, S-H in S 380.5; ΔH 749.0 - 797.8 = -48.8 kJ/mol

COCOC(=O)C(N)F + O -> NC(F)C(=O)O + COCO; broken C-O in COCOC(=O)C(N)F 406.4, O-H in O 496.4; formed C-O in NC(F)C(=O)O 457.0, O-H in COCO 439.5; ΔH 902.8 - 896.5 = 6.3 kJ/mol